Conformers, computed (gas phase, atoms numbered as in the SMILES, hydrogens last, ±0.1 kcal/mol)

C=C[C@@H](F)C[C@@H](C=C)OC(C)=O:

conformer: shape | energy above the lowest (kcal/mol)
1: C1-C2-C3-F4 116°; C2-C3-C5-C6 74°; C3-C5-C6-C7 168°; C5-C6-C7-C8 119°; C5-C6-O9-C10 118° | 0.00
2: C1-C2-C3-F4 -5°; C2-C3-C5-C6 160°; C3-C5-C6-C7 -72°; C5-C6-C7-C8 119°; C5-C6-O9-C10 74° | 0.11
3: C1-C2-C3-F4 -131°; C2-C3-C5-C6 -179°; C3-C5-C6-C7 175°; C5-C6-C7-C8 113°; C5-C6-O9-C10 152° | 0.34
4: C1-C2-C3-F4 -4°; C2-C3-C5-C6 164°; C3-C5-C6-C7 62°; C5-C6-C7-C8 -125°; C5-C6-O9-C10 82° | 0.68
5: C1-C2-C3-F4 -6°; C2-C3-C5-C6 64°; C3-C5-C6-C7 63°; C5-C6-C7-C8 -118°; C5-C6-O9-C10 85° | 0.78

C=C[C@@H](F)C[C@H](C=C)OC(C)=O:

1: C1-C2-C3-F4 132°; C2-C3-C5-C6 70°; C3-C5-C6-C7 -171°; C5-C6-C7-C8 -118°; C5-C6-O9-C10 -136° | 0.00
2: C1-C2-C3-F4 124°; C2-C3-C5-C6 -178°; C3-C5-C6-C7 -63°; C5-C6-C7-C8 113°; C5-C6-O9-C10 -83° | 0.12
3: C1-C2-C3-F4 0°; C2-C3-C5-C6 -52°; C3-C5-C6-C7 -68°; C5-C6-C7-C8 126°; C5-C6-O9-C10 -82° | 0.79
4: C1-C2-C3-F4 124°; C2-C3-C5-C6 175°; C3-C5-C6-C7 68°; C5-C6-C7-C8 114°; C5-C6-O9-C10 -81° | 0.85
5: C1-C2-C3-F4 127°; C2-C3-C5-C6 -56°; C3-C5-C6-C7 -162°; C5-C6-C7-C8 129°; C5-C6-O9-C10 -152° | 1.19

C#Cc1ccc(OC(F)(F)F)cc1C#C:

1: C5-C6-O7-C8 -180°; C6-O7-C8-F9 61° | 0.00
2: C5-C6-O7-C8 0°; C6-O7-C8-F9 -61° | 0.03

N#Cc1ccc([C@@H]2NC(=O)[C@@H]2C(=O)O)cc1:

1: C5-C6-C7-N8 -157°; C9-C11-C12-O13 -22°; C11-C12-O14-H22 178° | 0.00
2: C5-C6-C7-N8 13°; C9-C11-C12-O13 164°; C11-C12-O14-H22 -177° | 0.24
3: C5-C6-C7-N8 31°; C9-C11-C12-O13 -152°; C11-C12-O14-H22 -4°; hydrogen bond O14-H···O10 2.05 Å | 0.47

N#Cc1ccc([C@@H]2NC(=O)[C@H]2C(=O)O)cc1:

1: C5-C6-C7-N8 -157°; C9-C11-C12-O13 83°; C11-C12-O14-H22 176° | 0.00
2: C5-C6-C7-N8 10°; C9-C11-C12-O13 140°; C11-C12-O14-H22 10°; hydrogen bond O14-H···O10 2.10 Å | 0.90
3: C5-C6-C7-N8 -156°; C9-C11-C12-O13 -124°; C11-C12-O14-H22 -177° | 1.33

CCO[C@@]1(OC(=O)C2CCNCC2)CCNCS1:

1: C1-C2-O3-C4 178°; C2-O3-C4-O5 52°; O3-C4-O5-C6 59°; C4-O5-C6-O7 1°; O5-C6-C8-C9 -59°; O3 on C4 axial; O5 on C4 equatorial; C6 on C8 equatorial | 0.00
2: C1-C2-O3-C4 164°; C2-O3-C4-O5 -60°; O3-C4-O5-C6 -57°; C4-O5-C6-O7 1°; O5-C6-C8-C9 68°; O3 on C4 axial; O5 on C4 equatorial; C6 on C8 equatorial | 3.70
3: C1-C2-O3-C4 -169°; C2-O3-C4-O5 -77°; O3-C4-O5-C6 83°; C4-O5-C6-O7 -1°; O5-C6-C8-C9 71°; O3 on C4 axial; O5 on C4 equatorial; C6 on C8 equatorial | 3.94
4: C1-C2-O3-C4 179°; C2-O3-C4-O5 59°; O3-C4-O5-C6 62°; C4-O5-C6-O7 2°; O5-C6-C8-C9 -68° | 4.24
5: C1-C2-O3-C4 -179°; C2-O3-C4-O5 59°; O3-C4-O5-C6 61°; C4-O5-C6-O7 6°; O5-C6-C8-C9 -165° | 5.92